**Vibrations of CCC[C@H](N)CC1CC1, C8H17N, calculated (gas phase, harmonic)**

Frequencies (harmonic, cm-1): 58, 82, 98, 115, 136, 222, 252, 284, 307, 342, 354, 410, 485, 544, 748, 784, 810, 837, 846, 873, 887, 918, 945, 962, 1009, 1038, 1049, 1068, 1078, 1090, 1112, 1141, 1172, 1198, 1206, 1226, 1246, 1270, 1281, 1301, 1330, 1337, 1388, 1399, 1417, 1423, 1442, 1472, 1477, 1484, 1500, 1508, 1515, 1519, 1654, 2931, 3015, 3020, 3024, 3034, 3054, 3066, 3076, 3108, 3113, 3140, 3143, 3148, 3226, 3239, 3508, 3590
Zero-point energy: 151.7 kcal/mol
Entropy at 298.15 K (vibrations below 60 cm^-1 counted as 60): 425.7 J/(mol K)
Rotational constants (GHz): 4.962, 0.616, 0.575